Computed vibrations (gas phase, harmonic)

CN(C)/C=C/C=C/c1ccco1, C10H13NO:

Frequencies (harmonic, cm-1): 49, 56, 64, 116, 158, 192, 215, 234, 245, 283, 336, 353, 410, 447, 508, 593, 604, 681, 738, 771, 793, 823, 862, 873, 882, 899, 938, 946, 1000, 1030, 1086, 1102, 1115, 1128, 1169, 1179, 1186, 1210, 1247, 1289, 1295, 1326, 1330, 1386, 1390, 1426, 1448, 1472, 1492, 1498, 1514, 1525, 1537, 1601, 1683, 1689, 2977, 2984, 3086, 3088, 3132, 3135, 3156, 3160, 3172, 3180, 3256, 3268, 3292
Zero-point energy: 132.0 kcal/mol
Entropy at 298.15 K (vibrations below 60 cm^-1 counted as 60): 458.1 J/(mol K)
Rotational constants (GHz): 3.874, 0.285, 0.267

CN(C)/C=C\C=C/c1ccco1, C10H13NO:

Frequencies (harmonic, cm-1): 31, 45, 72, 101, 162, 175, 204, 215, 265, 294, 325, 409, 442, 535, 558, 605, 683, 703, 739, 769, 794, 802, 817, 836, 875, 901, 940, 954, 988, 1024, 1039, 1090, 1105, 1118, 1131, 1170, 1183, 1227, 1240, 1287, 1310, 1320, 1402, 1420, 1428, 1450, 1464, 1480, 1491, 1503, 1519, 1529, 1546, 1591, 1659, 1675, 2983, 2987, 3081, 3087, 3132, 3137, 3160, 3174, 3214, 3226, 3256, 3268, 3291
Zero-point energy: 132.4 kcal/mol
Entropy at 298.15 K (vibrations below 60 cm^-1 counted as 60): 455.3 J/(mol K)
Rotational constants (GHz): 3.178, 0.356, 0.324

CN(C)/C=C\C=C\c1ccco1, C10H13NO:

Frequencies (harmonic, cm-1): 41, 46, 65, 107, 167, 188, 202, 221, 289, 296, 318, 349, 436, 478, 518, 604, 682, 707, 737, 778, 792, 802, 843, 858, 873, 899, 944, 946, 992, 1029, 1048, 1088, 1103, 1128, 1146, 1171, 1186, 1220, 1262, 1292, 1299, 1306, 1337, 1413, 1424, 1449, 1455, 1482, 1492, 1503, 1519, 1528, 1541, 1597, 1670, 1679, 2984, 2986, 3083, 3090, 3131, 3137, 3150, 3170, 3171, 3227, 3256, 3267, 3292
Zero-point energy: 132.2 kcal/mol
Entropy at 298.15 K (vibrations below 60 cm^-1 counted as 60): 456.8 J/(mol K)
Rotational constants (GHz): 2.869, 0.349, 0.314